# Enthalpies of homolysis (computed, isolated molecules, 298.15 K, ±2 kJ/mol)

## CSN1CC(OC(C)=O)CC1=O

bond: radicals formed | enthalpy of homolysis (kJ/mol)
- C-S: [CH3] + CC(=O)OC1CC(=O)N([S])C1 | 270.0
- N-S: C[S] + CC(=O)OC1C[N]C(=O)C1 | 303.3
- C-O: CSN1C[CH]CC1=O + CC([O])=O | 369.7
- C-H: CSN1[CH]C(OC(C)=O)CC1=O + [H] | 390.1
- C-C: CSN1CC(O[C]=O)CC1=O + [CH3] | 398.2
- C-H: [CH2]SN1CC(OC(C)=O)CC1=O + [H] | 399.6
- C-H: CSN1CC(OC(C)=O)[CH]C1=O + [H] | 406.4
- C-H: [CH2]C(=O)OC1CC(=O)N(SC)C1 + [H] | 412.2
- C-H: CSN1C[C](OC(C)=O)CC1=O + [H] | 414.8
- C-O: CSN1CC([O])CC1=O + C[C]=O | 422.2

## CC(=O)ON1CCC(S)CC1

- N-O: CC([O])=O + SC1CC[N]CC1 | 227.8
- C-O: C[C]=O + [O]N1CCC(S)CC1 | 276.9
- C-S: CC(=O)ON1CC[CH]CC1 + [SH] | 310.3
- S-H: CC(=O)ON1CCC([S])CC1 + [H] | 367.6
- C-C: [CH3] + O=[C]ON1CCC(S)CC1 | 383.1
- C-H: CC(=O)ON1CC[C](S)CC1 + [H] | 391.8
- C-H: CC(=O)ON1[CH]CC(S)CC1 + [H] | 395.4
- C-H: [CH2]C(=O)ON1CCC(S)CC1 + [H] | 408.8
- C-H: CC(=O)ON1C[CH]C(S)CC1 + [H] | 422.8

## CS(=O)(=O)C=CC(S)C=O

- C-S: CS(=O)(=O)C=C[CH]C=O + [SH] | 232.0
- C-C: CS(=O)(=O)C=C[CH]S + [CH]=O | 261.9
- C-S: [CH3] + O=CC(S)C=C[S](=O)=O | 303.5
- C-H: CS(=O)(=O)C=C[C](S)C=O + [H] | 313.9
- C-C: [CH]=CS(C)(=O)=O + O=C[CH]S | 337.4
- C-S: C[S](=O)=O + [CH]=CC(S)C=O | 339.4
- S-H: CS(=O)(=O)C=CC([S])C=O + [H] | 365.9
- C-H: CS(=O)(=O)C=CC(S)[C]=O + [H] | 381.4
- C-H: [CH2]S(=O)(=O)C=CC(S)C=O + [H] | 437.1
- C-H: CS(=O)(=O)C=[C]C(S)C=O + [H] | 442.1
- C-H: CS(=O)(=O)[C]=CC(S)C=O + [H] | 462.3

## O=C(O)c1cccc2ccc(C(F)(F)F)cc12

- C-C: O=[C]O + FC(F)(F)c1ccc2ccc[c]c2c1 | 436.8
- C-O: O=[C]c1cccc2ccc(C(F)(F)F)cc12 + [OH] | 451.0
- O-H: [O]C(=O)c1cccc2ccc(C(F)(F)F)cc12 + [H] | 456.3
- C-C: O=C(O)c1cccc2cc[c]cc12 + F[C](F)F | 461.5
- C-H: O=C(O)c1cc[c]c2ccc(C(F)(F)F)cc12 + [H] | 474.1
- C-H: O=C(O)c1[c]ccc2ccc(C(F)(F)F)cc12 + [H] | 474.2
- C-H: O=C(O)c1c[c]cc2ccc(C(F)(F)F)cc12 + [H] | 474.5
- C-H: O=C(O)c1cccc2[c]cc(C(F)(F)F)cc12 + [H] | 475.7
- C-H: O=C(O)c1cccc2ccc(C(F)(F)F)[c]c12 + [H] | 475.8
- C-H: O=C(O)c1cccc2c[c]c(C(F)(F)F)cc12 + [H] | 478.5
- C-F: O=C(O)c1cccc2ccc([C](F)F)cc12 + [F] | 492.1

## C#CCC=NCNC(C)=O

- C-N: C#CCC=[N] + [CH2]NC(C)=O | 298.1
- C-H: C#CCC=N[CH]NC(C)=O + [H] | 335.2
- C-C: C#C[CH2] + [CH]=NCNC(C)=O | 337.2
- C-H: C#C[CH]C=NCNC(C)=O + [H] | 350.1
- C-N: C#CCC=N[CH2] + CC([NH])=O | 359.4
- C-C: C#CCC=NCN[C]=O + [CH3] | 371.7
- C-N: C#CCC=NC[NH] + C[C]=O | 404.2
- C-H: C#CCC=NCNC([CH2])=O + [H] | 411.5
- C-H: C#CC[C]=NCNC(C)=O + [H] | 418.3
- N-H: C#CCC=NC[N]C(C)=O + [H] | 455.4
- C-C: [C]#C + [CH2]C=NCNC(C)=O | 474.5
- C-H: [C]#CCC=NCNC(C)=O + [H] | 558.2

## CN(CC(F)(F)F)N=O

- N-N: C[N]CC(F)(F)F + [N]=O | 185.3
- C-N: C[N]N=O + [CH2]C(F)(F)F | 286.2
- C-N: [CH3] + O=N[N]CC(F)(F)F | 291.0
- C-C: [CH2]N(C)N=O + F[C](F)F | 362.3
- C-H: [CH2]N(CC(F)(F)F)N=O + [H] | 381.9
- C-H: CN([CH]C(F)(F)F)N=O + [H] | 385.8
- C-F: CN(C[C](F)F)N=O + [F] | 533.6

## COCCC(CC(N)=O)NC(C)=O

- C-C: COCC[CH]NC(C)=O + [CH2]C(N)=O | 343.5
- C-O: [CH3] + CC(=O)NC(CC[O])CC(N)=O | 353.8
- C-C: [CH2]COC + CC(=O)N[CH]CC(N)=O | 359.0
- C-O: C[O] + [CH2]CC(CC(N)=O)NC(C)=O | 367.3
- C-C: [CH2]OC + [CH2]C(CC(N)=O)NC(C)=O | 374.3
- C-C: COCCC(CC(N)=O)N[C]=O + [CH3] | 377.4
- C-C: [CH2]C(CCOC)NC(C)=O + N[C]=O | 380.9
- C-H: COCC[C](CC(N)=O)NC(C)=O + [H] | 382.1
- C-H: CO[CH]CC(CC(N)=O)NC(C)=O + [H] | 400.6
- C-H: [CH2]OCCC(CC(N)=O)NC(C)=O + [H] | 407.6
- C-N: COCC[CH]CC(N)=O + CC([NH])=O | 408.5
- C-H: COCCC([CH]C(N)=O)NC(C)=O + [H] | 409.9
- C-N: COCCC([NH])CC(N)=O + C[C]=O | 411.1
- C-H: [CH2]C(=O)NC(CCOC)CC(N)=O + [H] | 411.3
- C-H: COC[CH]C(CC(N)=O)NC(C)=O + [H] | 420.6
- C-N: COCCC(C[C]=O)NC(C)=O + [NH2] | 422.4
- N-H: COCCC(CC(N)=O)[N]C(C)=O + [H] | 453.6
- N-H: COCCC(CC([NH])=O)NC(C)=O + [H] | 480.0

## Oc1c(Cl)ncnc1OCC(O)Br

- C-Br: O[CH]COc1ncnc(Cl)c1O + [Br] | 270.6
- C-O: [O]c1ncnc(Cl)c1O + [CH2]C(O)Br | 289.8
- C-C: [CH2]Oc1ncnc(Cl)c1O + O[CH]Br | 370.3
- O-H: [O]c1c(Cl)ncnc1OCC(O)Br + [H] | 370.6
- C-Cl: Oc1[c]ncnc1OCC(O)Br + [Cl] | 389.2
- C-H: O[C](Br)COc1ncnc(Cl)c1O + [H] | 394.1
- C-H: Oc1c(Cl)ncnc1O[CH]C(O)Br + [H] | 405.7
- C-O: Oc1c(Cl)ncnc1OC[CH]Br + [OH] | 407.1
- C-O: Oc1[c]ncnc1Cl + [O]CC(O)Br | 441.7
- O-H: [O]C(Br)COc1ncnc(Cl)c1O + [H] | 448.6
- C-H: Oc1c(Cl)n[c]nc1OCC(O)Br + [H] | 464.5
- C-O: [OH] + OC(Br)COc1[c]c(Cl)ncn1 | 478.1